## Calculated bond lengths and angles of CP(C)[C@@H](O)[C@H](O)CS(C)(=O)=O (isolated molecules, atoms numbered as in the SMILES, hydrogens last)

| bond | length (Å) |
| --- | --- |
| C1-P2 | 1.835 |
| P2-C3 | 1.832 |
| P2-C4 | 1.858 |
| C4-O5 | 1.413 |
| C4-C6 | 1.525 |
| C6-O7 | 1.415 |
| C6-C8 | 1.524 |
| C8-S9 | 1.774 |
| S9-C10 | 1.766 |
| S9=O11 | 1.430 |
| S9=O12 | 1.443 |
| C1-H13 | 1.088 |
| C1-H14 | 1.090 |
| C1-H15 | 1.090 |
| C3-H16 | 1.089 |
| C3-H17 | 1.089 |
| C3-H18 | 1.089 |
| C4-H19 | 1.100 |
| O5-H20 | 0.964 |
| C6-H21 | 1.098 |
| O7-H22 | 0.966 |
| C8-H23 | 1.091 |
| C8-H24 | 1.090 |
| C10-H25 | 1.086 |
| C10-H26 | 1.088 |
| C10-H27 | 1.086 |

| angle | value (degrees) |
| --- | --- |
| C1-P2-C3 | 99.6 |
| C1-P2-C4 | 100.2 |
| C3-P2-C4 | 98.0 |
| P2-C4-O5 | 111.0 |
| P2-C4-C6 | 112.3 |
| O5-C4-C6 | 109.6 |
| C4-C6-O7 | 105.8 |
| C4-C6-C8 | 111.3 |
| O7-C6-C8 | 110.9 |
| C6-C8-S9 | 112.7 |
| C8-S9-C10 | 104.3 |
| C8-S9-O11 | 108.6 |
| C8-S9-O12 | 107.6 |
| C10-S9-O11 | 108.1 |